Calculated positions (Å) and forces (meV/Å, ±9), distorted molecules. Atoms in the order of the SMILES, hydrogens last

**C#C[C@H](C=C)O/C=C\[C@@H]1CO1**

Energy above the relaxed shape: 7886 meV

atom x y z Fx Fy Fz
C1 0.375 0.621 -3.442 -4253 6225 14131
C2 0.084 1.064 -2.254 1359 -2839 -6080
C3 -0.296 1.528 -0.912 -2693 -240 332
C4 0.701 2.435 -0.306 -642 490 2379
C5 1.850 2.763 -0.836 3273 1327 1677
O6 -0.644 0.296 0.086 2050 5206 -3004
C7 0.568 -0.388 0.202 -18354 -8634 11221
C8 0.035 -1.646 0.726 5724 2491 1196
C9 -1.196 -1.786 1.598 2084 684 -6994
C10 -1.197 -2.729 2.567 -10764 -1385 -366
O11 -1.586 -3.539 1.276 1165 3333 2472
H12 0.667 0.202 -4.208 2659 -3768 -7356
H13 -1.280 2.085 -1.015 964 -920 329
H14 0.483 2.868 0.672 -404 -523 -108
H15 2.769 3.345 -0.169 -3030 -1582 -2444
H16 1.949 2.347 -1.804 1307 36 -960
H17 1.168 -0.130 -0.343 12481 4287 -9908
H18 1.025 -2.103 0.985 -1416 -1343 275
H19 -1.990 -1.201 1.133 -267 -231 1242
H20 -0.472 -3.093 3.058 5515 -2288 3257
H21 -2.278 -2.658 3.212 3238 -324 -1291

Bond to hydrogen, length, relaxed length, force on H away from its neighbour:
C1–H12 0.921 1.063 8679
C3–H13 1.135 1.089 -1317
C4–H14 1.092 1.083 -224
C5–H15 1.276 1.080 -4181
C5–H16 1.058 1.082 986
C7–H17 0.851 1.081 16452
C8–H18 1.121 1.080 -640
C9–H19 1.090 1.081 -459
C10–H20 0.948 1.083 6781
C10–H21 1.261 1.084 -3455

**C#C/C(O)=C/C(=O)CB(O)O**

Energy above the relaxed shape: 495 meV

atom x y z Fx Fy Fz
C1 3.073 -3.239 -0.965 -1240 1062 -60
C2 2.142 -2.466 -1.019 752 -681 -89
C3 1.047 -1.566 -1.094 -201 -431 -260
O4 0.140 -1.861 -2.001 -888 822 -235
C5 0.964 -0.509 -0.257 -945 652 232
C6 -0.166 0.372 -0.298 -1706 908 -1663
O7 -1.133 0.218 -1.163 2341 2 1902
C8 -0.206 1.598 0.617 -524 -1839 1417
B9 -1.655 1.737 1.360 -919 -1786 -4964
O10 -2.840 1.336 0.687 1568 488 1142
O11 -1.705 2.339 2.489 -1433 1754 3876
H12 3.877 -3.891 -0.920 835 -696 57
H13 -0.576 -1.119 -1.953 831 -714 239
H14 1.707 -0.335 0.480 535 20 317
H15 0.580 1.569 1.412 -438 -53 -828
H16 -0.056 2.469 0.023 80 720 -568
H17 -2.609 0.936 -0.163 73 4 45
H18 -2.621 2.465 2.843 1279 -228 -561

Bond to hydrogen, length, relaxed length, force on H away from its neighbour:
C1–H12 1.036 1.063 1088
O4–H13 1.032 0.993 -1079
C5–H14 1.061 1.076 598
C8–H15 1.118 1.087 -895
C8–H16 1.065 1.096 917
O10–H17 0.967 0.968 -24
O11–H18 0.990 0.960 -1413

**CS(=O)(=O)CO/C=C\c1cccs1**

Energy above the relaxed shape: 1441 meV

atom x y z Fx Fy Fz
C1 2.391 1.272 0.891 1774 -840 -854
S2 2.542 1.603 -0.897 -6660 -10404 1658
O3 3.368 2.612 -1.104 6181 8107 -1635
O4 2.748 0.328 -1.605 0 1582 1265
C5 0.824 1.985 -1.318 2169 3448 271
O6 -0.057 1.109 -0.884 -2148 -2906 885
C7 -0.212 -0.073 -1.587 1699 1597 -2902
C8 -0.924 -1.095 -1.206 -430 -1579 -504
C9 -1.566 -1.301 0.001 -1421 343 4142
C10 -2.229 -2.401 0.495 131 1188 1253
C11 -2.716 -2.273 1.866 777 540 -2809
C12 -2.510 -1.061 2.397 1616 703 -1614
S13 -1.560 -0.101 1.282 -330 418 344
H14 1.661 0.525 1.088 -784 -609 -218
H15 2.140 2.150 1.452 260 581 99
H16 3.378 0.800 1.161 -839 859 -121
H17 0.893 2.118 -2.376 -226 36 -997
H18 0.619 2.978 -0.841 13 -754 -428
H19 0.239 -0.115 -2.620 -292 417 1391
H20 -1.041 -1.967 -1.832 394 261 -624
H21 -2.318 -3.246 -0.106 -342 -1472 -682
H22 -3.273 -3.005 2.306 -1215 -1846 1157
H23 -2.717 -0.680 3.353 -326 327 922

Bond to hydrogen, length, relaxed length, force on H away from its neighbour:
C1–H14 1.063 1.087 926
C1–H15 1.072 1.087 467
C1–H16 1.127 1.088 -1124
C5–H17 1.069 1.093 977
C5–H18 1.121 1.088 -853
C7–H19 1.128 1.080 -1406
C8–H20 1.080 1.081 108
C10–H21 1.041 1.080 1618
C11–H22 1.020 1.078 2488
C12–H23 1.050 1.076 1023

**CN(C)[C@H]1CN=NN1**

Energy above the relaxed shape: 266 meV

atom x y z Fx Fy Fz
C1 -0.586 0.783 1.792 2542 229 -573
N2 0.370 0.319 0.720 -991 744 1384
C3 0.670 -1.084 0.861 -600 -479 1953
C4 -0.098 0.710 -0.559 206 -2269 -1140
C5 0.884 0.340 -1.669 491 1418 -705
N6 0.428 -0.917 -2.229 -1598 -501 383
N7 -0.776 -1.107 -1.848 1318 -585 -889
N8 -1.249 -0.087 -1.105 280 941 424
H9 -0.752 1.846 1.637 -80 1 100
H10 -1.502 0.259 1.764 -1212 -704 53
H11 -0.082 0.630 2.757 -354 53 -282
H12 -0.219 -1.758 0.772 439 424 -70
H13 1.074 -1.228 1.902 -299 31 -1027
H14 1.406 -1.399 0.162 590 -234 -588
H15 -0.360 1.715 -0.566 -391 1762 110
H16 0.888 1.109 -2.489 -158 -641 682
H17 1.912 0.260 -1.325 -7 -70 106
H18 -1.983 -0.376 -0.485 -180 -119 77

Bond to hydrogen, length, relaxed length, force on H away from its neighbour:
C1–H9 1.087 1.090 -1
C1–H10 1.056 1.101 1400
C1–H11 1.099 1.088 -417
C3–H12 1.119 1.098 -599
C3–H13 1.126 1.088 -1061
C3–H14 1.063 1.087 865
C4–H15 1.039 1.087 1803
C5–H16 1.124 1.091 -937
C5–H17 1.087 1.087 32
N8–H18 1.003 1.009 214

**FC(F)(F)[C@H]1CN=NN1**

Energy above the relaxed shape: 4200 meV

atom x y z Fx Fy Fz
F1 0.588 -2.210 0.212 731 749 -519
C2 0.853 -0.916 -0.315 6252 -6393 501
F3 1.442 -1.122 -1.512 -732 253 63
F4 1.852 -0.449 0.440 -1263 735 133
C5 -0.380 -0.387 -0.367 -5964 8222 -1574
C6 -0.967 0.158 0.820 1931 -3165 7215
N7 -0.252 1.480 1.304 -5943 -7751 12778
N8 0.017 1.971 0.375 6013 8240 -13090
N9 -0.178 1.275 -0.760 3161 -1290 -6142
H10 -1.145 -0.760 -1.059 1014 -93 -45
H11 -1.968 0.241 1.070 -2272 636 -1078
H12 -0.722 -0.455 1.718 189 -225 -524
H13 0.739 1.377 -1.456 -3118 82 2283

Bond to hydrogen, length, relaxed length, force on H away from its neighbour:
C5–H10 1.097 1.087 -647
C6–H11 1.035 1.088 1988
C6–H12 1.115 1.087 -257
N9–H13 1.156 1.009 -3842

**CC(=O)O[C@H](CCO)Cc1ccccc1**

Energy above the relaxed shape: 570 meV

atom x y z Fx Fy Fz
C1 -2.638 -1.351 -0.608 -390 265 -2190
C2 -1.153 -1.523 -0.550 -3133 3285 3711
O3 -0.504 -2.056 -1.333 3123 -2559 -3297
O4 -0.701 -0.842 0.545 462 -433 -287
C5 0.723 -0.704 0.679 1168 197 -334
C6 1.282 -1.739 1.652 -445 -483 -656
C7 1.066 -3.197 1.152 937 1684 250
O8 1.742 -3.419 -0.059 -423 48 -565
C9 0.991 0.743 1.135 -521 -931 1146
C10 0.441 1.726 0.171 628 1039 -1168
C11 1.208 2.053 -1.027 -1660 -983 3112
C12 0.690 2.935 -1.898 329 1361 -2255
C13 -0.551 3.548 -1.699 -624 438 -598
C14 -1.310 3.228 -0.596 97 27 1072
C15 -0.790 2.353 0.391 939 39 -2172
H16 -3.121 -1.666 0.271 -464 -485 1138
H17 -3.006 -1.934 -1.486 166 488 779
H18 -2.906 -0.283 -0.754 388 -620 56
H19 1.234 -0.837 -0.300 -627 -9 387
H20 0.767 -1.595 2.597 81 -78 338
H21 2.361 -1.601 1.773 -187 190 36
H22 0.017 -3.389 1.097 -773 -398 -134
H23 1.533 -3.833 1.864 103 -709 648
H24 1.167 -3.056 -0.749 287 -127 47
H25 0.509 0.843 2.140 327 128 -689
H26 2.069 0.840 1.288 -99 107 -138
H27 2.165 1.615 -1.139 753 -372 -268
H28 1.279 3.191 -2.803 -522 -102 676
H29 -0.955 4.278 -2.422 427 -548 386
H30 -2.269 3.715 -0.408 283 -188 -194
H31 -1.370 2.104 1.226 -625 -268 1162

Bond to hydrogen, length, relaxed length, force on H away from its neighbour:
C1–H16 1.051 1.088 1310
C1–H17 1.116 1.084 -922
C1–H18 1.111 1.088 -697
C5–H19 1.112 1.090 -628
C6–H20 1.086 1.095 245
C6–H21 1.094 1.091 -156
C7–H22 1.068 1.095 838
C7–H23 1.063 1.089 904
O8–H24 0.969 0.965 -251
C9–H25 1.119 1.091 -748
C9–H26 1.093 1.091 -107
C11–H27 1.058 1.082 863
C12–H28 1.110 1.081 -852
C13–H29 1.104 1.081 -771
C14–H30 1.092 1.081 -366
C15–H31 1.047 1.082 1337

**CC(=O)N[C@H]1CCC=C[C@@H]1C(=O)O**

Energy above the relaxed shape: 517 meV

atom x y z Fx Fy Fz
C1 -3.373 1.181 -0.728 -15 22 7
C2 -2.035 0.952 -0.068 -47 11 78
O3 -1.883 1.075 1.137 -5 10 -45
N4 -1.018 0.638 -0.912 11 -41 -46
C5 0.323 0.295 -0.464 105 85 192
C6 1.010 1.428 0.288 5 58 -54
C7 2.478 1.086 0.513 -16 -17 -12
C8 2.643 -0.310 1.038 20 4 -1
C9 1.680 -1.232 0.999 -101 -108 -144
C10 0.328 -0.979 0.379 -178 -277 -879
C11 -0.102 -2.164 -0.557 2019 312 11529
O12 -0.285 -2.152 -1.651 -1604 -80 -9460
O13 -0.218 -3.280 0.279 -122 361 -1230
H14 -4.142 0.702 -0.128 1 -5 7
H15 -3.575 2.251 -0.740 9 -17 3
H16 -3.417 0.806 -1.748 -1 -1 -23
H17 -1.262 0.355 -1.844 -16 44 -9
H18 0.892 0.092 -1.373 20 22 -29
H19 0.912 2.349 -0.288 11 12 10
H20 0.506 1.579 1.241 -3 -7 -3
H21 3.042 1.188 -0.420 -2 8 0
H22 2.922 1.793 1.214 2 6 0
H23 3.596 -0.573 1.480 0 8 12
H24 1.849 -2.216 1.417 -15 10 1
H25 -0.417 -0.881 1.174 -55 -151 -126
H26 -0.470 -3.985 -0.331 -26 -272 222

Bond to hydrogen, length, relaxed length, force on H away from its neighbour:
C1–H14 1.087 1.087 5
C1–H15 1.089 1.089 -18
C1–H16 1.088 1.088 22
N4–H17 1.004 1.004 0
C5–H18 1.091 1.091 30
C6–H19 1.091 1.091 4
C6–H20 1.089 1.089 -2
C7–H21 1.095 1.095 0
C7–H22 1.090 1.090 5
C8–H23 1.083 1.083 3
C9–H24 1.082 1.082 -11
C10–H25 1.094 1.094 -68
O13–H26 0.966 0.966 65

**C#C/C(=C/C=C)C(=O)C1CCC1**

Energy above the relaxed shape: 2800 meV

atom x y z Fx Fy Fz
C1 1.460 -1.029 -2.402 2115 -11923 -18536
C2 1.328 -0.478 -1.480 -2650 10024 16213
C3 1.114 0.325 -0.260 2990 1426 -1286
C4 2.108 1.297 0.004 -4302 -2195 2077
C5 2.118 2.125 1.198 6183 1526 -5475
C6 3.145 3.037 1.245 -1574 -1336 85
C7 -0.032 0.045 0.572 -1296 -1052 1908
O8 -0.286 0.571 1.668 621 -114 -1538
C9 -0.936 -1.072 0.079 -632 -1516 1869
C10 -2.229 -1.473 1.049 1637 2091 -3466
C11 -3.073 -1.632 -0.270 3647 921 469
C12 -1.881 -0.729 -1.024 -2831 -2210 -1169
H13 1.496 -1.751 -3.388 41 2568 3283
H14 2.859 1.324 -0.686 2049 441 -1543
H15 1.421 2.040 1.849 -4334 -487 4227
H16 3.229 3.707 2.053 164 685 801
H17 3.877 3.098 0.465 186 -51 -267
H18 -0.389 -2.040 -0.177 -404 1400 409
H19 -2.007 -2.291 1.634 3 -1733 1396
H20 -2.549 -0.606 1.585 20 355 555
H21 -4.023 -1.206 -0.185 -1463 378 -320
H22 -3.034 -2.662 -0.551 -335 -471 -618
H23 -1.680 -1.058 -2.073 139 425 910
H24 -2.233 0.278 -1.016 26 845 17

Bond to hydrogen, length, relaxed length, force on H away from its neighbour:
C1–H13 1.223 1.063 -4163
C4–H14 1.020 1.085 2564
C5–H15 0.958 1.078 6072
C6–H16 1.053 1.079 1064
C6–H17 1.071 1.082 319
C9–H18 1.141 1.091 -1473
C10–H19 1.030 1.087 2170
C10–H20 1.068 1.089 561
C11–H21 1.045 1.086 1459
C11–H22 1.068 1.089 604
C12–H23 1.118 1.085 -954
C12–H24 1.067 1.090 789